Bond strengths of COOCO, computed (isolated molecules, 298.15 K, some bonds left out, ±0.4 kcal/mol)

| bond | radicals formed | bond dissociation enthalpy (kcal/mol) |
| --- | --- | --- |
| O-O | methoxy radical, C[O] + [O]CO | 37.5 |
| C-O | methyl radical, [CH3] + [O]OCO | 68.5 |
| C-O | CO[O] + [CH2]O | 72.4 |
| C-H | [CH2]OOCO + hydrogen atom, [H] | 98.2 |
| O-H | COOC[O] + hydrogen atom, [H] | 105.8 |